# Bond lengths and angles, calculated (isolated molecules, atoms numbered as in the SMILES, hydrogens last)

## CCC[C@H](C)OC(=O)CCCl

bond	length (Å)
C1-C2	1.521
C2-C3	1.522
C3-C4	1.514
C4-C5	1.512
C4-O6	1.451
O6-C7	1.336
C7=O8	1.206
C7-C9	1.510
C9-C10	1.513
C10-Cl11	1.788

angle	value (degrees)
C1-C2-C3	112.1
C2-C3-C4	113.4
C3-C4-C5	113.6
C3-C4-O6	106.1
C5-C4-O6	108.8
C4-O6-C7	116.5
O6-C7-O8	124.9
O6-C7-C9	111.6
O8-C7-C9	123.5
C7-C9-C10	110.6
C9-C10-Cl11	110.4

## CCC[C@H](C)OC(=O)CF

bond	length (Å)
C1-C2	1.521
C2-C3	1.522
C3-C4	1.513
C4-C5	1.513
C4-O6	1.454
O6-C7	1.325
C7=O8	1.206
C7-C9	1.512
C9-F10	1.371

angle	value (degrees)
C1-C2-C3	112.0
C2-C3-C4	113.7
C3-C4-C5	113.4
C3-C4-O6	105.9
C5-C4-O6	109.0
C4-O6-C7	116.2
O6-C7-O8	126.1
O6-C7-C9	113.2
O8-C7-C9	120.6
C7-C9-F10	113.4

## CCC[C@H](C)OC(=O)CN(C)C

bond	length (Å)
C1-C2	1.521
C2-C3	1.522
C3-C4	1.514
C4-C5	1.513
C4-O6	1.449
O6-C7	1.343
C7=O8	1.205
C7-C9	1.523
C9-N10	1.438
N10-C11	1.453
N10-C12	1.453

angle	value (degrees)
C1-C2-C3	112.1
C2-C3-C4	113.6
C3-C4-C5	113.4
C3-C4-O6	106.4
C5-C4-O6	109.0
C4-O6-C7	116.6
O6-C7-O8	124.3
O6-C7-C9	109.9
O8-C7-C9	125.8
C7-C9-N10	117.0
C9-N10-C11	113.5
C9-N10-C12	113.7
C11-N10-C12	112.3

## COC(=O)CC(=O)O[C@H](C)CCN

bond	length (Å)
C1-O2	1.434
O2-C3	1.339
C3=O4	1.203
C3-C5	1.510
C5-C6	1.507
C6=O7	1.204
C6-O8	1.335
O8-C9	1.452
C9-C10	1.512
C9-C11	1.513
C11-C12	1.518
C12-N13	1.464

angle	value (degrees)
C1-O2-C3	114.3
O2-C3-O4	124.0
O2-C3-C5	110.4
O4-C3-C5	125.6
C3-C5-C6	110.7
C5-C6-O7	124.0
C5-C6-O8	110.7
O7-C6-O8	125.2
C6-O8-C9	116.5
O8-C9-C10	108.9
O8-C9-C11	106.2
C10-C9-C11	113.5
C9-C11-C12	113.0
C11-C12-N13	109.7